Reaction energies, computed (gas phase, 298.15 K, machine-learned potential, ±2 kJ/mol)

| reaction | reaction enthalpy (kJ/mol) |
| --- | --- |
| OCC=NCO + ClCl = OCC=NC(O)Cl + Cl | -138.6 |
| OCCC=NCC1CC1 + ClCl = OCCC=NCC1CC1Cl + Cl | -117.6 |
| OCCC=NCO = O=CN=CCCO + [H][H] | 54.7 |
| OCN=CC(F)F + C = CC=NCO + FCF | 16.0 |
| OCN=Cc1ccco1 + O[N+](=O)[O-] = O=[N+]([O-])c1ccc(C=NCO)o1 + O | -105.7 |
| SC=NCCl + O = OCN=CS + Cl | 7.8 |
| C#CC=NN + [H][H] = C#CCNN | -54.0 |
| CC#CC=NN + [H][H] = CC#CCNN | -51.3 |